## Computed enthalpies of isomers (isolated molecules, 298.15 K)

### C6H13OP (±1.5 kJ/mol)

isomer: ΔH relative to the lowest isomer listed (kJ/mol)
CP(C)[C@H]1C[C@@H]1CO: 188.2
C/C=C/CP(C)(C)=O: 0.0

### C13H18BrN5O2 (±4 kJ/mol)

C#C[C@]12C[C@H](N)NC[C@@]1(Br)c1n[nH]nc1[C@@]2(COC)OC: 295.3
CCO[C@H]1CNCC[C@H]1NC(=O)Nc1ccn(C#N)c1Br: 0.0

### C7H9NO4 (±0.9 kJ/mol)

CC(=O)O[C@H]1NC(=O)[C@H]1C(C)=O: 10.8
CC(=O)O[C@H]1NC(=O)[C@@H]1C(C)=O: 0.0

### C9H11NO2 (±2 kJ/mol)

C=C/C=C(\COC)C(=O)CC#N: 264.5
COCNC(=O)c1ccccc1: 75.0
O=C(NCCO)c1ccccc1: 39.5
NC[C@H](C(=O)O)c1ccccc1: 14.7
C[C@H](O)NC(=O)c1ccccc1: 4.7
CCN(C(=O)O)c1ccccc1: 0.0